Electron affinities of radicals (computed, isolated molecules, 298.15 K, from a machine-learned potential, ±0.02 eV)

| radical | anion | electron affinity (eV) |
| --- | --- | --- |
| [CH2]C(=O)CC(=O)C(=O)O | [CH2-]C(=O)CC(=O)C(=O)O | 2.509 |
| [CH2]C(=O)CC(=O)C=O | [CH2-]C(=O)CC(=O)C=O | 2.565 |
| CC(=O)[CH]C(=O)C=O | CC(=O)[CH-]C(=O)C=O | 3.301 |
| CC(=O)[CH]C(=O)C(=O)O | CC(=O)[CH-]C(=O)C(=O)O | 3.696 |